## Computed conformers (gas phase, atoms numbered as in the SMILES, hydrogens last, ±0.4 kJ/mol)

### C=C(OCC)C1(C(C)=O)CC1

conformer	shape	energy above the lowest (kJ/mol)
1	C1-C2-O3-C4 2°; C2-O3-C4-C5 179°; C1-C2-C6-C7 -110°; C2-C6-C7-C8 8°	0.0
2	C1-C2-O3-C4 -2°; C2-O3-C4-C5 -80°; C1-C2-C6-C7 109°; C2-C6-C7-C8 -6°	5.9
3	C1-C2-O3-C4 1°; C2-O3-C4-C5 -82°; C1-C2-C6-C7 -111°; C2-C6-C7-C8 7°	6.0

### C#C[C@]1(S(N)(=O)=O)C[C@H]2CCCNCC[C@@H]2C1

conformer	shape	energy above the lowest (kJ/mol)
1	C2-C3-S4-N5 -56°; C3-S4-N5-H19 -69°	0.0
2	C2-C3-S4-N5 -60°; C3-S4-N5-H19 105°	0.6
3	C2-C3-S4-N5 -53°; C3-S4-N5-H19 61°	2.0
4	C2-C3-S4-N5 -59°; C3-S4-N5-H19 63°	2.0
5	C2-C3-S4-N5 -56°; C3-S4-N5-H19 -70°	5.6